Bond strengths of Nc1ncc(O)cn1, calculated (isolated molecules, 298.15 K, from a machine-learned potential, ±0.5 kcal/mol):

bond: radicals formed, bond dissociation enthalpy (kcal/mol)
- O-H: Nc1ncc([O])cn1 + [H], 81.9
- N-H: [NH]c1ncc(O)cn1 + [H], 99.8
- C-H: Nc1n[c]c(O)cn1 + [H], 105.5
- C-N: [NH2] + Oc1cn[c]nc1, 110.0
- C-O: Nc1nc[c]cn1 + [OH], 110.2